Reaction thermochemistry (computed, gas phase, 298.15 K, ±3 kJ/mol)

{"reaction": "O=C(CCl)Nc1cscc1Br + hydrogen chloride, Cl = CC(=O)Nc1cscc1Br + chlorine, ClCl", "delta_h_kj_per_mol": 111, "delta_g_kj_per_mol": 105}
{"reaction": "CC(=O)Nc1csc(Cl)c1Br + hydrogen chloride, Cl = CC(=O)Nc1cscc1Br + chlorine, ClCl", "delta_h_kj_per_mol": 103, "delta_g_kj_per_mol": 101}
{"reaction": "acetic acid, CC(=O)O + Nc1cscc1Br = CC(=O)Nc1cscc1Br + water, O", "delta_h_kj_per_mol": -16, "delta_g_kj_per_mol": -10}
{"reaction": "ethane, CC + O=CNc1cscc1Br = CC(=O)Nc1cscc1Br + methane, C", "delta_h_kj_per_mol": -38, "delta_g_kj_per_mol": -37}
{"reaction": "Cc1cscc1NC(=O)CCl + hydrogen chloride, Cl = CC(=O)Nc1cscc1C + chlorine, ClCl", "delta_h_kj_per_mol": 114, "delta_g_kj_per_mol": 109}
{"reaction": "acetic acid, CC(=O)O + Cc1cscc1N = CC(=O)Nc1cscc1C + water, O", "delta_h_kj_per_mol": -14, "delta_g_kj_per_mol": -9}
{"reaction": "CC(=O)Nc1cscc1CCl + hydrogen chloride, Cl = CC(=O)Nc1cscc1C + chlorine, ClCl", "delta_h_kj_per_mol": 117, "delta_g_kj_per_mol": 115}
{"reaction": "ethane, CC + Cc1cscc1NC=O = CC(=O)Nc1cscc1C + methane, C", "delta_h_kj_per_mol": -36, "delta_g_kj_per_mol": -36}
{"reaction": "CC(=O)Nc1csc(Cl)c1C(F)(F)F + hydrogen chloride, Cl = CC(=O)Nc1cscc1C(F)(F)F + chlorine, ClCl", "delta_h_kj_per_mol": 98, "delta_g_kj_per_mol": 95}
{"reaction": "acetic acid, CC(=O)O + Nc1cscc1C(F)(F)F = CC(=O)Nc1cscc1C(F)(F)F + water, O", "delta_h_kj_per_mol": -6, "delta_g_kj_per_mol": 1}
{"reaction": "O=C(CCl)Nc1cscc1C(F)(F)F + hydrogen chloride, Cl = CC(=O)Nc1cscc1C(F)(F)F + chlorine, ClCl", "delta_h_kj_per_mol": 118, "delta_g_kj_per_mol": 113}
{"reaction": "acetic acid, CC(=O)O + NCc1cscc1N = CC(=O)Nc1cscc1CN + water, O", "delta_h_kj_per_mol": -19, "delta_g_kj_per_mol": -13}
{"reaction": "CC(=O)Nc1csc(Cl)c1CN + hydrogen chloride, Cl = CC(=O)Nc1cscc1CN + chlorine, ClCl", "delta_h_kj_per_mol": 109, "delta_g_kj_per_mol": 107}
{"reaction": "CC(=O)Nc1c(CN)csc1Cl + hydrogen chloride, Cl = CC(=O)Nc1cscc1CN + chlorine, ClCl", "delta_h_kj_per_mol": 89, "delta_g_kj_per_mol": 89}
{"reaction": "CC(=O)Nc1cscc1C(N)Cl + hydrogen chloride, Cl = CC(=O)Nc1cscc1CN + chlorine, ClCl", "delta_h_kj_per_mol": 137, "delta_g_kj_per_mol": 134}
{"reaction": "CC(=O)Nc1csc(Cl)c1CO + hydrogen chloride, Cl = CC(=O)Nc1cscc1CO + chlorine, ClCl", "delta_h_kj_per_mol": 107, "delta_g_kj_per_mol": 105}
{"reaction": "CC(=O)Nc1cscc1C=O + hydrogen, [H][H] = CC(=O)Nc1cscc1CO", "delta_h_kj_per_mol": -50, "delta_g_kj_per_mol": -15}
{"reaction": "CC(=O)Nc1csc([N+](=O)[O-])c1CO + water, O = CC(=O)Nc1cscc1CO + nitric acid, O[N+](=O)[O-]", "delta_h_kj_per_mol": 105, "delta_g_kj_per_mol": 100}
{"reaction": "O=C(CCl)Nc1cscc1CO + hydrogen chloride, Cl = CC(=O)Nc1cscc1CO + chlorine, ClCl", "delta_h_kj_per_mol": 111, "delta_g_kj_per_mol": 106}
{"reaction": "CC(=O)Nc1csc([N+](=O)[O-])c1F + water, O = CC(=O)Nc1cscc1F + nitric acid, O[N+](=O)[O-]", "delta_h_kj_per_mol": 93, "delta_g_kj_per_mol": 87}
{"reaction": "O=C(CCl)Nc1cscc1F + hydrogen chloride, Cl = CC(=O)Nc1cscc1F + chlorine, ClCl", "delta_h_kj_per_mol": 111, "delta_g_kj_per_mol": 106}
{"reaction": "acetic acid, CC(=O)O + Nc1cscc1F = CC(=O)Nc1cscc1F + water, O", "delta_h_kj_per_mol": -15, "delta_g_kj_per_mol": -10}
{"reaction": "CC(=O)Nc1csc(Cl)c1N + hydrogen chloride, Cl = CC(=O)Nc1cscc1N + chlorine, ClCl", "delta_h_kj_per_mol": 112, "delta_g_kj_per_mol": 110}
{"reaction": "Nc1cscc1NC(=O)CCl + hydrogen chloride, Cl = CC(=O)Nc1cscc1N + chlorine, ClCl", "delta_h_kj_per_mol": 112, "delta_g_kj_per_mol": 110}
{"reaction": "CC(=O)Nc1c(N)csc1Cl + hydrogen chloride, Cl = CC(=O)Nc1cscc1N + chlorine, ClCl", "delta_h_kj_per_mol": 111, "delta_g_kj_per_mol": 109}
{"reaction": "CC(=O)Nc1cscc1NC(=O)CCl + hydrogen chloride, Cl = CC(=O)Nc1cscc1NC(C)=O + chlorine, ClCl", "delta_h_kj_per_mol": 110, "delta_g_kj_per_mol": 105}
{"reaction": "CC(=O)Nc1csc(Cl)c1NC(C)=O + hydrogen chloride, Cl = CC(=O)Nc1cscc1NC(C)=O + chlorine, ClCl", "delta_h_kj_per_mol": 111, "delta_g_kj_per_mol": 109}
{"reaction": "CC(=O)Nc1csc([N+](=O)[O-])c1NC(C)=O + water, O = CC(=O)Nc1cscc1NC(C)=O + nitric acid, O[N+](=O)[O-]", "delta_h_kj_per_mol": 125, "delta_g_kj_per_mol": 117}
{"reaction": "ethane, CC + CC(=O)Nc1cscc1NC=O = CC(=O)Nc1cscc1NC(C)=O + methane, C", "delta_h_kj_per_mol": -37, "delta_g_kj_per_mol": -37}